A relaxed molecule, calculated positions (Å). Atoms in the order of the SMILES, hydrogens last

# C=C[C@H]1CC[C@H]([N+](=O)[O-])C1

Bonds of each atom but hydrogen, with their lengths:
C1: C2 1.332, H11 1.079, H12 1.083
C2: C1 1.332, C3 1.492, H13 1.088
C3: C2 1.492, C4 1.531, C10 1.533, H14 1.092
C4: C3 1.531, C5 1.529, H15 1.093, H16 1.089
C5: C4 1.529, C6 1.543, H17 1.089, H18 1.087
C6: C5 1.543, N7 1.500, C10 1.535, H19 1.085
N7: C6 1.500, O8 1.221, O9 1.222
O8: N7 1.221
O9: N7 1.222
C10: C3 1.533, C6 1.535, H20 1.093, H21 1.088

Angles: C1–C2–C3 125°, C2–C3–C4 114°, C2–C3–C10 113°, C4–C3–C10 102°, C3–C4–C5 104°, C4–C5–C6 105°, C5–C6–N7 110°, C5–C6–C10 106°, N7–C6–C10 111°, C6–N7–O8 118°, C6–N7–O9 117°, O8–N7–O9 125°, C3–C10–C6 106°

| atom | x (Å) | y (Å) | z (Å) |
| --- | --- | --- | --- |
| C1 | -0.876 | -2.753 | -1.450 |
| C2 | -0.669 | -2.034 | -0.348 |
| C3 | -0.324 | -0.583 | -0.329 |
| C4 | -1.313 | 0.285 | 0.453 |
| C5 | -0.565 | 1.605 | 0.644 |
| C6 | 0.917 | 1.200 | 0.789 |
| N7 | 1.759 | 2.036 | -0.129 |
| O8 | 2.526 | 2.838 | 0.381 |
| O9 | 1.614 | 1.868 | -1.331 |
| C10 | 0.994 | -0.281 | 0.393 |
| H11 | -1.127 | -3.801 | -1.400 |
| H12 | -0.798 | -2.303 | -2.432 |
| H13 | -0.756 | -2.515 | 0.624 |
| H14 | -0.257 | -0.210 | -1.353 |
| H15 | -1.517 | -0.183 | 1.419 |
| H16 | -2.263 | 0.412 | -0.063 |
| H17 | -0.675 | 2.221 | -0.247 |
| H18 | -0.908 | 2.181 | 1.500 |
| H19 | 1.322 | 1.400 | 1.775 |
| H20 | 1.044 | -0.873 | 1.310 |
| H21 | 1.875 | -0.509 | -0.203 |